**Computed geometry (isolated molecules, Å, at the energy minimum)**

CCOc1nc[nH]c1N, C5H9N3O

Rotational constants (GHz): 3.274, 1.093, 0.832

18
C5H9N3O
N -1.3545 -0.1978 2.4270
C -2.2423 -1.0015 -0.9076
N -1.0260 -0.5728 -1.1920
H -2.9539 -1.3729 -1.6230
H 2.7285 1.9624 -0.1599
C -1.3835 -0.4018 1.0361
H 0.9478 1.1227 -1.7186
H -0.6236 -0.7389 2.8660
O 0.7480 0.2932 0.1610
H 3.3661 0.3213 -0.0148
C 2.8379 1.0088 -0.6725
H -1.1984 0.7734 2.6556
H -3.3489 -1.1752 0.8898
N -2.5035 -0.9202 0.4133
C -0.4971 -0.2033 0.0077
H 3.4390 1.1633 -1.5671
C 1.4891 0.4521 -1.0504
H 1.5754 -0.5128 -1.5505

CCOc1nc[nH]c1N(C)[C@H]1COCN[C@H]1OC, C11H20N4O3

Rotational constants (GHz): 0.708, 0.271, 0.216

38
C11H20N4O3
O 0.4197 -2.8492 -1.2035
H 0.5339 -0.1710 -1.5185
H 1.6821 -3.9304 -2.4389
N -0.2218 -0.4853 0.4487
H -4.0611 4.2004 -1.6123
H -4.1920 2.4392 -1.5324
C 0.8608 -0.5573 -0.5422
H -1.8484 -0.4239 -0.9317
O -1.9416 2.0474 -0.2513
H 2.8371 0.2159 -0.8799
H 0.3623 2.8340 3.4527
C -1.1129 1.8936 0.8059
C 3.0171 -1.6116 0.9736
C -0.3629 0.7700 1.0673
H -3.2808 3.3594 0.6147
H -2.8568 3.1864 -2.4156
H 3.8276 -1.6689 0.2394
C 2.0796 0.2534 -0.0888
C -1.5100 -0.9805 -0.0529
N -0.9247 2.8537 1.7552
H 1.2060 -2.4479 1.2289
N 1.9533 -2.4746 0.5409
H 2.2315 -1.9320 -1.4264
C 1.3970 -1.9837 -0.7109
C -0.0423 2.3359 2.5895
H 0.1278 -4.6771 -2.0075
H -1.4209 -2.0290 -0.3086
H -2.2479 -0.8579 0.7360
H 1.4474 -4.6113 -0.8127
C -3.4937 3.2741 -1.5374
H 1.8204 1.2931 0.0896
O 2.6263 -0.2492 1.1229
C -2.6619 3.2811 -0.2800
N 0.3071 1.0819 2.2357
C 0.9592 -4.0881 -1.6333
H -1.9570 4.1126 -0.2666
H 1.0583 0.5227 2.6036
H 3.3822 -1.9260 1.9466

CCOc1nc[nH]c1N(C)[C@H]1COCN[C@@H]1OC, C11H20N4O3

Rotational constants (GHz): 0.575, 0.318, 0.254

38
C11H20N4O3
H 4.4416 -0.0024 0.1331
H 2.9891 0.8161 0.7673
C 1.4040 -1.2583 0.6033
H 2.2107 -2.6796 2.6720
H 0.7029 -3.6243 2.7314
C 1.5500 0.2709 -1.3228
N -2.2916 1.3100 1.2621
C -1.1717 -2.1996 -1.3811
H -2.6830 0.0017 2.8961
H 1.0530 -0.4329 1.2397
H -1.4088 -1.7329 1.5207
N -1.6244 -0.7972 1.2240
N 2.8581 -1.2392 0.6649
C 1.1430 -2.6682 2.4625
C -1.6583 1.0548 0.0812
C -1.7668 4.1340 -1.8003
C -2.2556 0.1682 1.9229
H -1.6815 3.6619 0.3092
H 0.6782 -1.8700 3.0502
C -2.0785 3.2509 -0.6193
H -0.6911 4.2516 -1.9165
H -2.2247 -2.0077 -1.5764
O 2.9640 0.2365 -1.2094
H -2.2094 5.1182 -1.6544
H 1.2728 -1.8528 -1.4372
H 1.3101 0.4148 -2.3723
H -3.1527 3.1151 -0.4871
H -0.7112 -2.5563 -2.3012
H -2.1678 3.7047 -2.7161
N -0.5371 -0.9493 -0.9834
C -1.2235 -0.2463 0.0095
H 1.1399 1.1174 -0.7582
O -1.4698 1.9833 -0.8761
C 3.3560 0.0039 0.1302
O 0.8914 -2.4763 1.0778
C 0.9130 -1.0260 -0.8201
H 3.2132 -2.0054 0.1010
H -1.0840 -2.9894 -0.6271

CCOc1nc[nH]n1, C4H7N3O

Rotational constants (GHz): 7.575, 1.216, 1.062

15
C4H7N3O
N 0.7349 -0.7496 -1.1000
H -1.5217 0.5105 -0.7840
N 1.2595 -1.5664 0.9559
H 2.5964 -3.0560 0.2101
H -0.1870 1.6552 -0.6617
C -0.9242 1.0960 -0.0846
H 1.9537 -2.0808 -2.0823
C 0.5601 -0.6742 0.2091
C 1.9146 -2.2424 0.0350
N 1.6214 -1.7789 -1.1863
H -1.1660 2.5687 1.4592
H -2.3217 2.6964 0.1272
O -0.2402 0.2042 0.8037
C -1.7795 1.9996 0.7643
H -2.5005 1.4177 1.3344